Proton affinities (computed, isolated molecules, 298.15 K, ±0.5 kcal/mol):

**C=CC(OC=N)C(C)=O**

ion formed,atom,proton affinity (kcal/mol)
C=CC(OC=[NH2+])C(C)=O,N,223.2
C=CC([OH+]C=N)C(C)=O,O,189.4

**C=CC(OC=N)C(F)(F)F**

ion formed,atom,proton affinity (kcal/mol)
C=CC(OC=[NH2+])C(F)(F)F,N,214.0
C=CC([OH+]C=N)C(F)(F)F,O,173.3

**C=CC(OC=N)C1CCC1**

ion formed,atom,proton affinity (kcal/mol)
C=CC(OC=[NH2+])C1CCC1,N,226.3
C=CC([OH+]C=N)C1CCC1,O,190.5

**C=CC(OC=N)C1CO1**

ion formed,atom,proton affinity (kcal/mol)
C=CC(OC=[NH2+])C1CO1,N,226.4
C=CC([OH+]C=N)C1CO1,O,188.8

**C=CC(OC=N)N(C)C**

ion formed,atom,proton affinity (kcal/mol)
C=CC(OC=N)[NH+](C)C,N,232.9

**C=CC(OC=N)P(C)C**

ion formed,atom,proton affinity (kcal/mol)
C=CC(OC=N)[PH+](C)C,P,229.6
C=CC(OC=[NH2+])P(C)C,N,224.2
C=CC([OH+]C=N)P(C)C,O,188.5

**C=CC(OC=N)S(C)=O**

ion formed,atom,proton affinity (kcal/mol)
C=CC(OC=[NH2+])S(C)=O,N,225.7
C=CC(OC=N)S(C)=[OH+],O,225.0

**C=CC(OC=N)[Si](C)(C)C**

ion formed,atom,proton affinity (kcal/mol)
C=CC(OC=[NH2+])[Si](C)(C)C,N,226.4
C=CC([OH+]C=N)[Si](C)(C)C,O,191.2

**C=CC(OC=N)c1ccc(Cl)cc1**

ion formed,atom,proton affinity (kcal/mol)
C=CC(OC=[NH2+])c1ccc(Cl)cc1,N,222.9

**C=CC(OC=N)c1ccc(F)cc1**

ion formed,atom,proton affinity (kcal/mol)
C=CC(OC=[NH2+])c1ccc(F)cc1,N,223.2

**C=CC(OC=N)c1ccc(OC)cc1**

ion formed,atom,proton affinity (kcal/mol)
C=CC(OC=[NH2+])c1ccc(OC)cc1,N,228.2
C=CC(OC=N)c1ccc([OH+]C)cc1,O,190.0

**C=CC(OC=N)c1ccc([N+](=O)[O-])cc1**

ion formed,atom,proton affinity (kcal/mol)
C=CC(OC=[NH2+])c1ccc([N+](=O)[O-])cc1,N,217.5
C=CC([OH+]C=N)c1ccc([N+](=O)[O-])cc1,O,181.5